Calculated conformers (isolated molecules, atoms numbered as in the SMILES, hydrogens last, machine-learned potential, ±0.004 eV):

**C=C(SC)[C@H]1CCCCC[C@H]1CN[C@H]1CC[C@@H]2NCC[C@@H]21**

conformer: shape | relative energy (eV)
- 1: C1-C2-S3-C4 -5°; C1-C2-C5-C6 -45°; C10-C11-C12-N13 -172°; C11-C12-N13-C14 -175°; C12-N13-C14-C15 172° | 0.000
- 2: C1-C2-S3-C4 -142°; C1-C2-C5-C6 -114°; C10-C11-C12-N13 -61°; C11-C12-N13-C14 -179°; C12-N13-C14-C15 169° | 0.063
- 3: C1-C2-S3-C4 -138°; C1-C2-C5-C6 -43°; C10-C11-C12-N13 -59°; C11-C12-N13-C14 -176°; C12-N13-C14-C15 80° | 0.074
- 4: C1-C2-S3-C4 22°; C1-C2-C5-C6 126°; C10-C11-C12-N13 55°; C11-C12-N13-C14 -171°; C12-N13-C14-C15 -62° | 0.131

**C=C(SC)[C@H]1CCCCC[C@H]1CN[C@@H]1CC[C@H]2NCC[C@H]21**

- 1: C1-C2-S3-C4 -4°; C1-C2-C5-C6 -23°; C10-C11-C12-N13 -53°; C11-C12-N13-C14 -57°; C12-N13-C14-C15 -63° | 0.000
- 2: C1-C2-S3-C4 1°; C1-C2-C5-C6 -75°; C10-C11-C12-N13 -179°; C11-C12-N13-C14 53°; C12-N13-C14-C15 -176° | 0.001
- 3: C1-C2-S3-C4 -2°; C1-C2-C5-C6 -78°; C10-C11-C12-N13 -178°; C11-C12-N13-C14 -176°; C12-N13-C14-C15 -75° | 0.020
- 4: C1-C2-S3-C4 6°; C1-C2-C5-C6 148°; C10-C11-C12-N13 -52°; C11-C12-N13-C14 -179°; C12-N13-C14-C15 -180° | 0.062
- 5: C1-C2-S3-C4 4°; C1-C2-C5-C6 -82°; C10-C11-C12-N13 179°; C11-C12-N13-C14 70°; C12-N13-C14-C15 177° | 0.136

**C=C(SC)[C@H]1CCCCC[C@@H]1CN[C@H]1CC[C@H]2NCC[C@H]21**

- 1: C1-C2-S3-C4 2°; C1-C2-C5-C6 113°; C10-C11-C12-N13 -62°; C11-C12-N13-C14 -180°; C12-N13-C14-C15 69° | 0.000
- 2: C1-C2-S3-C4 -1°; C1-C2-C5-C6 116°; C10-C11-C12-N13 -65°; C11-C12-N13-C14 -172°; C12-N13-C14-C15 -178° | 0.010
- 3: C1-C2-S3-C4 -2°; C1-C2-C5-C6 116°; C10-C11-C12-N13 64°; C11-C12-N13-C14 173°; C12-N13-C14-C15 63° | 0.014
- 4: C1-C2-S3-C4 -126°; C1-C2-C5-C6 -83°; C10-C11-C12-N13 -67°; C11-C12-N13-C14 103°; C12-N13-C14-C15 72° | 0.143

**C=C(SC)N(C(=O)N1CCCO[C@H](C)C1)c1ncc(O)cn1**

- 1: C1-C2-S3-C4 -130°; C1-C2-N5-C6 -138°; C2-N5-C6-O7 -109°; N5-C6-N8-C9 -168°; C2-N5-C16-N17 -167° | 0.000
- 2: C1-C2-S3-C4 53°; C1-C2-N5-C6 34°; C2-N5-C6-O7 -111°; N5-C6-N8-C9 11°; C2-N5-C16-N17 -166° | 0.047
- 3: C1-C2-S3-C4 -69°; C1-C2-N5-C6 129°; C2-N5-C6-O7 -44°; N5-C6-N8-C9 176°; C2-N5-C16-N17 148° | 0.083
- 4: C1-C2-S3-C4 140°; C1-C2-N5-C6 -22°; C2-N5-C6-O7 120°; N5-C6-N8-C9 177°; C2-N5-C16-N17 148° | 0.086
- 5: C1-C2-S3-C4 67°; C1-C2-N5-C6 -126°; C2-N5-C6-O7 38°; N5-C6-N8-C9 8°; C2-N5-C16-N17 42° | 0.152